# Conformers (computed, isolated molecules, atoms numbered as in the SMILES, hydrogens last, ±0.1 kcal/mol)

## C#CC[C@@H](O)[C@H](O)Cc1ccc(OC)cc1

conformer,shape,ΔE (kcal/mol)
1,C2-C3-C4-O5 55°; C3-C4-O5-H21 -47°; C3-C4-C6-O7 -62°; C4-C6-O7-H23 -52°; C4-C6-C8-C9 -62°,0.00
2,C2-C3-C4-O5 55°; C3-C4-O5-H21 -47°; C3-C4-C6-O7 -62°; C4-C6-O7-H23 -52°; C4-C6-C8-C9 -62°,0.05
3,C2-C3-C4-O5 172°; C3-C4-O5-H21 -168°; C3-C4-C6-O7 -74°; C4-C6-O7-H23 -35°; C4-C6-C8-C9 56°; hydrogen bond O7-H···O5 2.10 Å,0.65
4,C2-C3-C4-O5 -74°; C3-C4-O5-H21 168°; C3-C4-C6-O7 -178°; C4-C6-O7-H23 178°; C4-C6-C8-C9 178°; hydrogen bond O5-H···O7 2.18 Å,0.82
5,C2-C3-C4-O5 -74°; C3-C4-O5-H21 168°; C3-C4-C6-O7 -179°; C4-C6-O7-H23 177°; C4-C6-C8-C9 177°; hydrogen bond O5-H···O7 2.19 Å,0.92

## C#CC[C@@H](O)[C@@H](O)F

conformer,shape,ΔE (kcal/mol)
1,C2-C3-C4-O5 60°; C3-C4-O5-H13 -56°; C3-C4-C6-O7 -169°; C4-C6-O7-H15 40°; hydrogen bond O7-H···O5 2.09 Å,0.00
2,C2-C3-C4-O5 -44°; C3-C4-O5-H13 45°; C3-C4-C6-O7 -175°; C4-C6-O7-H15 39°; hydrogen bond O7-H···O5 2.16 Å,0.58
3,C2-C3-C4-O5 -66°; C3-C4-O5-H13 176°; C3-C4-C6-O7 66°; C4-C6-O7-H15 -168°,1.25
4,C2-C3-C4-O5 178°; C3-C4-O5-H13 -78°; C3-C4-C6-O7 -171°; C4-C6-O7-H15 42°; hydrogen bond O7-H···O5 2.13 Å,1.44
5,C2-C3-C4-O5 60°; C3-C4-O5-H13 -51°; C3-C4-C6-O7 -48°; C4-C6-O7-H15 -165°,1.75

15
C#CC[C@@H](O)[C@@H](O)F conformer 1, 0.00 kcal/mol
C -1.00 2.30 1.84
C -0.94 1.19 1.39
C -0.78 -0.14 0.79
C 0.08 -0.04 -0.47
O 1.37 0.46 -0.18
C 0.30 -1.40 -1.12
O 1.26 -1.34 -2.10
F 0.66 -2.31 -0.15
H -1.09 3.27 2.26
H -0.30 -0.81 1.49
H -1.76 -0.55 0.53
H -0.41 0.60 -1.21
H 1.27 1.31 0.27
H -0.62 -1.77 -1.57
H 1.96 -0.77 -1.77

15
C#CC[C@@H](O)[C@@H](O)F conformer 2, 0.58 kcal/mol
C -1.60 -0.08 -2.27
C -0.89 -0.62 -1.45
C 0.04 -1.22 -0.50
C 0.78 -0.18 0.34
O 1.25 0.90 -0.44
C -0.02 0.36 1.51
O 0.65 1.36 2.16
F -1.23 0.83 1.03
H -2.25 0.38 -2.97
H -0.50 -1.90 0.17
H 0.77 -1.81 -1.05
H 1.67 -0.65 0.77
H 0.52 1.17 -1.02
H -0.26 -0.42 2.24
H 1.08 1.88 1.47

15
C#CC[C@@H](O)[C@@H](O)F conformer 3, 1.25 kcal/mol
C 1.38 2.35 -0.42
C 0.39 1.66 -0.53
C -0.80 0.83 -0.65
C -0.52 -0.66 -0.46
O 0.29 -1.09 -1.53
C 0.16 -0.94 0.86
O -0.72 -0.65 1.88
F 0.46 -2.31 0.88
H 2.24 2.96 -0.34
H -1.54 1.14 0.09
H -1.24 0.96 -1.64
H -1.48 -1.19 -0.45
H 0.52 -2.01 -1.36
H 1.11 -0.43 0.95
H -0.24 -0.64 2.71

15
C#CC[C@@H](O)[C@@H](O)F conformer 4, 1.44 kcal/mol
C 0.21 -2.77 0.94
C 0.21 -1.58 1.09
C 0.17 -0.13 1.22
C -0.44 0.53 -0.02
O -0.53 1.94 0.14
C 0.39 0.30 -1.27
O -0.07 1.05 -2.32
F 1.70 0.63 -0.99
H 0.23 -3.83 0.82
H -0.43 0.15 2.09
H 1.17 0.27 1.36
H -1.43 0.10 -0.21
H -1.27 2.15 0.70
H 0.38 -0.74 -1.57
H -0.27 1.93 -1.97